Proton affinities, computed (isolated molecules, 298.15 K, ±1.9 kJ/mol)

C=C(C)c1cc(-c2ccc(C#N)cc2)[nH]n1:

ion formed	atom	proton affinity (kJ/mol)
C=C(C)c1cc(-c2ccc(C#N)cc2)[nH][nH+]1	N	909.4
C=C(C)c1cc(-c2ccc(C#[NH+])cc2)[nH]n1	N	817.9

C=CC1CNCOC1:

ion formed	atom	proton affinity (kJ/mol)
C=CC1C[NH2+]COC1	N	921.7

Cc1c[nH]c(C=O)n1:

ion formed	atom	proton affinity (kJ/mol)
Cc1c[nH]c(C=O)[nH+]1	N	916.4